**Computed heats of reaction (gas phase, 298.15 K, ±0.02 to 0.04 eV)**

| reaction | reaction enthalpy (eV) |
| --- | --- |
| CSCC(C)(C)C(C)C + ClCl = CSC(Cl)C(C)(C)C(C)C + Cl | -1.272 |
| CSCC(C)(C)C(C)C + C = CC(C)C(C)(C)C + CSC | 0.134 |
| C=C(C)C(O)=CC(=O)Cc1cccs1 + ClCl = C=C(C)C(O)=CC(=O)Cc1cc(Cl)cs1 + Cl | -1.204 |
| C=C(C)C(O)=CC(=O)Cc1cccs1 + NO = C=C(C)C(O)=CC(Cc1cccs1)=NO + O | -0.267 |
| C=C(C)P(C)C + C=CC=C = CP(C)C1(C)CC=CCC1 | -1.616 |
| C=C(C)P(C)C + O = CP(C)C(C)(C)O | -0.482 |
| NC(=O)c1cncc(C(F)(F)F)c1 + ClCl = NC(=O)c1cncc(C(F)(F)F)c1Cl + Cl | -1.013 |
| NC(=O)c1cncc(C(F)(F)F)c1 + C = Cc1cncc(C(F)(F)F)c1 + NC=O | 0.281 |
| C#CCS(=O)(=O)NCSC + OO = C#CCS(=O)(=O)NCS(C)=O + O | -2.281 |
| C#CCS(=O)(=O)NCSC + [H][H] = C=CCS(=O)(=O)NCSC | -1.870 |
| COc1ccc(COC(=O)O)cc1 + CO = COC(=O)OCc1ccc(OC)cc1 + O | -0.198 |
| COc1ccc(COC(=O)O)cc1 + ClCl = COc1ccc(COC(=O)O)c(Cl)c1 + Cl | -1.258 |
| COC(=O)c1ccc2cccc(C(=O)OC)c2c1 + C = COC(=O)c1ccc2cccc(C)c2c1 + COC=O | 0.286 |
| COC(=O)c1ccc2cccc(C(=O)OC)c2c1 + ClCl = COC(=O)c1ccc2cccc(C(=O)OCCl)c2c1 + Cl | -1.202 |
| C#CCCPc1ccc(C#N)cc1 + C = C#CCC + CPc1ccc(C#N)cc1 | 0.135 |
| C#CCCPc1ccc(C#N)cc1 + [H][H] = C=CCCPc1ccc(C#N)cc1 | -1.711 |
| C=CC1CCC(=O)C(CO)C1 + [H][H] = C=CC1CCC(O)C(CO)C1 | -0.617 |
| C=CC1CCC(=O)C(CO)C1 + C = C=C + CC1CCC(=O)C(CO)C1 | 0.198 |
| COC(=O)c1ccc(C(C)=O)s1 + C = CC(=O)c1ccc(C)s1 + COC=O | 0.361 |
| COC(=O)c1ccc(C(C)=O)s1 + C#N = COC(=O)c1ccc(C(C)(O)C#N)s1 | -0.273 |
| CSCCCCC=[N+]=[N-] + O = CSCCCCCO + N#N | -2.464 |
| CSCCCCC=[N+]=[N-] + C = C=[N+]=[N-] + CCCCCSC | 0.139 |
| C1CC2CSC2CCN1 + ClCl = ClC1CC2CSC2CCN1 + Cl | -1.491 |
| C1CC2CSC2CCN1 + OO = O=S1CC2CCNCCC21 + O | -2.344 |